Conformers, computed (gas phase, atoms numbered as in the SMILES, hydrogens last, from a machine-learned potential, ±0.1 kcal/mol)

**COc1ccc(C[C@](O)(C#N)C(F)F)cc1**

conformer,shape,ΔE (kcal/mol)
1,C1-O2-C3-C4 -179°; C5-C6-C7-C8 -90°; C6-C7-C8-O9 56°; C7-C8-O9-H24 -48°; C7-C8-C12-F13 63°,0.00
2,C1-O2-C3-C4 180°; C5-C6-C7-C8 96°; C6-C7-C8-O9 -177°; C7-C8-O9-H24 175°; C7-C8-C12-F13 -55°,0.18
3,C1-O2-C3-C4 -1°; C5-C6-C7-C8 -102°; C6-C7-C8-O9 -66°; C7-C8-O9-H24 180°; C7-C8-C12-F13 -179°,0.46
4,C1-O2-C3-C4 180°; C5-C6-C7-C8 -84°; C6-C7-C8-O9 64°; C7-C8-O9-H24 -177°; C7-C8-C12-F13 -177°,1.11
5,C1-O2-C3-C4 178°; C5-C6-C7-C8 -83°; C6-C7-C8-O9 65°; C7-C8-O9-H24 177°; C7-C8-C12-F13 -55°,1.57

**COc1ccc(C[C@](O)(C#N)C(N)=O)cc1**

conformer,shape,ΔE (kcal/mol)
1,C1-O2-C3-C4 179°; C5-C6-C7-C8 -99°; C6-C7-C8-O9 -65°; C7-C8-O9-H24 111°; C7-C8-C12-N13 69°; hydrogen bond O9-H···O14 1.94 Å,0.00
2,C1-O2-C3-C4 -180°; C5-C6-C7-C8 82°; C6-C7-C8-O9 -63°; C7-C8-O9-H24 110°; C7-C8-C12-N13 70°; hydrogen bond O9-H···O14 1.95 Å,0.07
3,C1-O2-C3-C4 -180°; C5-C6-C7-C8 -84°; C6-C7-C8-O9 -53°; C7-C8-O9-H24 35°; C7-C8-C12-N13 -137°,0.61
4,C1-O2-C3-C4 1°; C5-C6-C7-C8 -83°; C6-C7-C8-O9 60°; C7-C8-O9-H24 105°; C7-C8-C12-N13 77°; hydrogen bond O9-H···O14 1.96 Å,0.61
5,C1-O2-C3-C4 -1°; C5-C6-C7-C8 -97°; C6-C7-C8-O9 -65°; C7-C8-O9-H24 -161°; C7-C8-C12-N13 -111°,1.91

**COc1ccc(C[C@](O)(C#N)[C@@H]2CO2)cc1**

conformer,shape,ΔE (kcal/mol)
1,C1-O2-C3-C4 0°; C5-C6-C7-C8 -83°; C6-C7-C8-O9 -175°; C7-C8-O9-H24 165°; C7-C8-C12-C13 -84°; hydrogen bond O9-H···O14 2.17 Å,0.00
2,C1-O2-C3-C4 0°; C5-C6-C7-C8 -101°; C6-C7-C8-O9 -65°; C7-C8-O9-H24 163°; C7-C8-C12-C13 -86°; hydrogen bond O9-H···O14 2.14 Å,0.05
3,C1-O2-C3-C4 180°; C5-C6-C7-C8 -81°; C6-C7-C8-O9 64°; C7-C8-O9-H24 165°; C7-C8-C12-C13 -85°; hydrogen bond O9-H···O14 2.20 Å,1.04
4,C1-O2-C3-C4 -180°; C5-C6-C7-C8 95°; C6-C7-C8-O9 64°; C7-C8-O9-H24 165°; C7-C8-C12-C13 -85°; hydrogen bond O9-H···O14 2.20 Å,1.19

**COc1ccc(C[C@](O)(C#N)CF)cc1**

conformer,shape,ΔE (kcal/mol)
1,C1-O2-C3-C4 1°; C5-C6-C7-C8 87°; C6-C7-C8-O9 57°; C7-C8-O9-H23 -51°; C7-C8-C12-F13 59°,0.00
2,C1-O2-C3-C4 1°; C5-C6-C7-C8 -80°; C6-C7-C8-O9 -175°; C7-C8-O9-H23 174°; C7-C8-C12-F13 -172°,0.13
3,C1-O2-C3-C4 0°; C5-C6-C7-C8 -84°; C6-C7-C8-O9 -179°; C7-C8-O9-H23 71°; C7-C8-C12-F13 -62°,0.74
4,C1-O2-C3-C4 0°; C5-C6-C7-C8 -105°; C6-C7-C8-O9 -68°; C7-C8-O9-H23 172°; C7-C8-C12-F13 -176°,0.82
5,C1-O2-C3-C4 180°; C5-C6-C7-C8 -82°; C6-C7-C8-O9 63°; C7-C8-O9-H23 174°; C7-C8-C12-F13 -173°,1.08

**COc1ccc(C[C@](O)(C#N)CN)cc1**

conformer,shape,ΔE (kcal/mol)
1,C1-O2-C3-C4 0°; C5-C6-C7-C8 -82°; C6-C7-C8-O9 -177°; C7-C8-O9-H23 160°; C7-C8-C12-N13 -170°; hydrogen bond O9-H···N13 2.11 Å,0.00
2,C1-O2-C3-C4 0°; C5-C6-C7-C8 75°; C6-C7-C8-O9 -69°; C7-C8-O9-H23 160°; C7-C8-C12-N13 -174°; hydrogen bond O9-H···N13 2.13 Å,0.18
3,C1-O2-C3-C4 178°; C5-C6-C7-C8 77°; C6-C7-C8-O9 -69°; C7-C8-O9-H23 102°; C7-C8-C12-N13 -87°; hydrogen bond O9-H···N13 1.95 Å,1.45
4,C1-O2-C3-C4 0°; C5-C6-C7-C8 -75°; C6-C7-C8-O9 -174°; C7-C8-O9-H23 84°; C7-C8-C12-N13 -68°; hydrogen bond O9-H···N13 2.14 Å,1.92

**COc1ccc(C[C@](O)([SiH3])C#N)cc1**

conformer,shape,ΔE (kcal/mol)
1,C1-O2-C3-C4 -180°; C5-C6-C7-C8 91°; C6-C7-C8-O9 -56°; C7-C8-O9-H22 52°,0.00
2,C1-O2-C3-C4 -179°; C5-C6-C7-C8 -98°; C6-C7-C8-O9 174°; C7-C8-O9-H22 176°,1.65
3,C1-O2-C3-C4 -179°; C5-C6-C7-C8 -99°; C6-C7-C8-O9 173°; C7-C8-O9-H22 58°,1.76
4,C1-O2-C3-C4 -179°; C5-C6-C7-C8 -84°; C6-C7-C8-O9 63°; C7-C8-O9-H22 -59°,2.34
5,C1-O2-C3-C4 -180°; C5-C6-C7-C8 85°; C6-C7-C8-O9 -64°; C7-C8-O9-H22 170°,2.68